Enthalpies of isomers (calculated, gas phase, 298.15 K)

**C8H8BrFN2O3S2 (±1.1 kJ/mol)**

isomer: ΔH relative to the lowest isomer listed (kJ/mol)
- C=C(/C=N/O)[C@@H]1S[C@](Br)(C#N)[C@]1(F)S(C)(=O)=O: 0.0
- C=C(/C=N/O)[C@@H]1S[C@@](Br)(C#N)[C@@]1(F)S(C)(=O)=O: 1.9
- C=C(/C=N/O)[C@@H]1S[C@](Br)(C#N)[C@@]1(F)S(C)(=O)=O: 3.3
- C=C(/C=N\O)[C@@H]1S[C@@](Br)(C#N)[C@@]1(F)S(C)(=O)=O: 15.8

**C10H18O2S (±2 kJ/mol)**

- COC(=O)[C@H]1CC[C@](C)(SC)CC1: 0.0
- CS[C@@H]1CC[C@H](C(C)=O)[C@H]1CCO: 49.3
- OCC[C@@H]1CC[C@@H]2CCSCO[C@@H]12: 88.9
- CS(=O)(=O)[C@@]12CCCCC[C@@H]1CC2: 117.5
- CS(=O)(=O)[C@@H]1CCC[C@@H]2CC[C@@H]2C1: 122.7

**C7H9N3O2 (±2 kJ/mol)**

- CC(=O)Nc1nccc(CO)n1: 0.0
- CC(=O)NC[C@@](O)(C#N)CC#N: 52.4
- CC(=O)NCc1ccnnc1O: 79.0
- COc1ccc(NC(C)=O)nn1: 110.4
- CN(C)c1ncccc1[N+](=O)[O-]: 358.1
- CN(C)c1cccnc1[N+](=O)[O-]: 386.5

**C8H12O3S (±0.9 kJ/mol)**

- C=C[C@@H](CC(=O)O)S/C=C/OC: 0.0
- C=C[C@@H](CC(=O)O)S/C=C\OC: 7.6

**C4H9BrClP (±1.4 kJ/mol)**

- CP(C)[C@@H](Cl)CBr: 0.0
- CP(C)C[C@@H](Cl)Br: 8.2

**C8H13NO2 (±0.9 kJ/mol)**

- O/N=C/[C@@H]1C[C@@H]2CCC[C@@H]2O1: 0.0
- O/N=C/[C@@H]1C[C@H]2CCC[C@H]2O1: 1.4
- O/N=C/[C@@H]1C[C@@H]2CCC[C@H]2O1: 52.8
- O/N=C/[C@@H]1C[C@H]2CCC[C@@H]2O1: 53.6

**C11H9N3O2 (±1.1 kJ/mol)**

- N#CC/C=C/C=N/c1ccc([N+](=O)[O-])cc1: 0.0
- N#CC/C=C/C=N\c1ccc([N+](=O)[O-])cc1: 6.8
- N#CC/C=C\C=N\c1ccc([N+](=O)[O-])cc1: 9.0
- N#CC/C=C\C=N/c1ccc([N+](=O)[O-])cc1: 19.9

**C13H14O (±1 kJ/mol)**

- CC#C/C=C\[C@@H](O)c1ccc(C)cc1: 0.0
- CC#C/C=C/[C@@H](O)c1ccc(C)cc1: 2.4